## Conformers of C(=C/n1ccnc1)/[C@H]1CCC[C@H]2CCCO[C@@H]2C1, calculated (isolated molecules, atoms numbered as in the SMILES, hydrogens last, machine-learned potential, ±0.1 kcal/mol)

conformer	shape	energy above the lowest (kcal/mol)
1	C1-C2-N3-C4 33°; C2-C1-C8-C9 138°; C11 on C12 equatorial; C18 on C17 equatorial	0.00
2	C1-C2-N3-C4 -145°; C2-C1-C8-C9 136°; C11 on C12 equatorial; C18 on C17 equatorial	0.04
3	C1-C2-N3-C4 32°; C2-C1-C8-C9 134°; C11 on C12 equatorial; C18 on C17 equatorial	2.75
4	C1-C2-N3-C4 -40°; C2-C1-C8-C9 105°; C11 on C12 equatorial; C18 on C17 equatorial	4.43
5	C1-C2-N3-C4 41°; C2-C1-C8-C9 127°	6.29